# Reaction thermochemistry, computed (isolated molecules, 298.15 K, ±0.4 to 1.2 kcal/mol)

reaction	type	ΔH (kcal/mol)	Gibbs energy of reaction (kcal/mol)
O=CC1CO1 + O = OC(O)C1CO1	hydration of the carbonyl group	-8.9	2.8
CC(=O)Nc1c(COc2cnc3ccnnc3c2)ccnc1O + ClCl = O=C(CCl)Nc1c(COc2cnc3ccnnc3c2)ccnc1O + Cl	chlorination of a saturated carbon	-25.6	-24.2